# Enthalpies of isomers, computed (gas phase, 298.15 K)

## C12H9FN2OS (±0.012 eV)

isomer	ΔH relative to the lowest isomer listed (eV)
O/N=C/c1ccc2c(F)nc3c(c2c1)SCC3	0.000
O/N=C\c1ccc2c(F)nc3c(c2c1)SCC3	0.121

## C12H23N3S2 (±0.03 eV)

isomer	ΔH relative to the lowest isomer listed (eV)
CN(C)C1(/N=N/[C@H]2SCC[C@@H]2S)CCCCC1	1.125
CC(C)c1[nH]c(S)nc1SC(C)(C)CN(C)C	0.000
CCN1C[C@]2(S)CCCN[C@@H]2S[C@H]2CNC[C@H]21	0.423
C1CNCC[C@H](S[C@H]2CN[C@@H]3CSCN[C@@H]32)C1	0.568

## C12H12FNO2 (±0.011 eV)

isomer	ΔH relative to the lowest isomer listed (eV)
CC(=O)NCC(=O)/C=C\c1ccc(F)cc1	0.215
CC(=O)NCC(=O)/C=C/c1ccc(F)cc1	0.000

## C11H14N2O (±0.03 eV)

isomer	ΔH relative to the lowest isomer listed (eV)
CC(=O)NC/N=C/Cc1ccccc1	0.212
O=N[C@H](Cc1ccncc1)C1CCC1	3.313
N#CCC[C@H](CO)c1ccc(N)cc1	0.291
N#C[C@H](CCO)Cc1ccc(N)cc1	0.331
NC(=O)C/N=C/CCc1ccccc1	0.000
C/N=C(\Cc1ccccc1)NC(C)=O	0.036
COc1ccc([C@H](C#N)CCN)cc1	0.883
CN(C)C[C@H](C#N)Oc1ccccc1	1.543
N#Cc1ccc(C[C@H](CN)CO)cc1	0.446
C/N=C(/CC(C)=O)Cc1ccncc1	0.850
CC(=O)NC/C=N/Cc1ccccc1	0.260
COCC[C@H](C#N)c1ccc(N)cc1	0.759

## C21H24F2O (±0.015 eV)

isomer	ΔH relative to the lowest isomer listed (eV)
O[C@H](c1ccc2cc(C(F)F)ccc2c1)[C@H]1CCC[C@@H]2CCC[C@@H]21	0.000
O[C@H](c1ccc2cc(C(F)F)ccc2c1)[C@H]1CCC[C@H]2CCC[C@H]21	0.039
O[C@H](c1ccc2cc(C(F)F)ccc2c1)[C@@H]1CCC[C@H]2CCC[C@H]21	0.006
O[C@H](c1ccc2cc(C(F)F)ccc2c1)[C@H]1CCC[C@@H]2CCC[C@H]21	0.082

## C8H9NO2 (±0.009 eV)

isomer	ΔH relative to the lowest isomer listed (eV)
CC(=O)[C@H](C=O)/C=C/CC#N	0.000
CC(=O)[C@H](C=O)/C=C\CC#N	0.019